**Computed proton affinities (gas phase, 298.15 K, ±0.5 kcal/mol)**

N#CCC=C[N+](=O)[O-]:

ion formed: atom; proton affinity (kcal/mol)
[NH+]#CCC=C[N+](=O)[O-]: N; 178.1

N#CCCC=CBr:

[NH+]#CCCC=CBr: N; 191.7

N#CCCC=Cc1ccc(C(F)(F)F)cc1:

[NH+]#CCCC=Cc1ccc(C(F)(F)F)cc1: N; 190.4

N#Cc1ccc(C=CCB(O)O)cc1:

[NH+]#Cc1ccc(C=CCB(O)O)cc1: N; 200.2
N#Cc1ccc(C=CCB(O)[OH2+])cc1: O; 181.9

N#Cc1ccc(C=CCS)cc1:

[NH+]#Cc1ccc(C=CCS)cc1: N; 197.5
N#Cc1ccc(C=CC[SH2+])cc1: S; 186.7

N#Cc1ccc(C=CC[SiH3])cc1:

[NH+]#Cc1ccc(C=CC[SiH3])cc1: N; 199.6